# Computed bonds broken and formed (isolated molecules, 298.15 K, bond dissociation enthalpies in kcal/mol, ±0.5 kcal/mol)

CP(C)COCOCC=O + hydrogen peroxide, OO -> water, O + CP(C)COCOCC(=O)O; broken H-C in CP(C)COCOCC=O 89.2, O-O in hydrogen peroxide, OO 50.1; formed H-O in water, O 118.6, C-O in CP(C)COCOCC(=O)O 108.6; ΔH 139.3 - 227.2 = -87.9 kcal/mol

CP(C)COCOCCO + hydrogen chloride, Cl -> CP(C)COCOC(Cl)CO + hydrogen, [H][H]; broken C-H in CP(C)COCOCCO 97.2, Cl-H in hydrogen chloride, Cl 103.0; formed C-Cl in CP(C)COCOC(Cl)CO 82.8, H-H in hydrogen, [H][H] 104.1; ΔH 200.2 - 186.9 = 13.3 kcal/mol

CP(C)COCOCc1ccncc1 + chloromethane, CCl -> methane, C + CP(C)COCOCc1ccncc1Cl; broken H-C in CP(C)COCOCc1ccncc1 112.5, C-Cl in chloromethane, CCl 83.6; formed H-C in methane, C 104.7, C-Cl in CP(C)COCOCc1ccncc1Cl 96.2; ΔH 196.1 - 200.9 = -4.8 kcal/mol

CS(=O)(=O)COCOCCCO + hydrogen, [H][H] -> CCOCOCS(C)(=O)=O + methanol, CO; broken C-C in CS(=O)(=O)COCOCCCO 87.9, H-H in hydrogen, [H][H] 104.1; formed C-H in CCOCOCS(C)(=O)=O 102.2, C-H in methanol, CO 96.0; ΔH 192.0 - 198.2 = -6.2 kcal/mol